Computed conformers of C=C[C@@H](O/C=C/c1ccc(F)cc1)B(O)O (isolated molecules, atoms numbered as in the SMILES, hydrogens last, machine-learned potential, ±0.1 kcal/mol)

| conformer | shape | relative energy (kcal/mol) |
| --- | --- | --- |
| 1 | C1-C2-C3-O4 130°; C2-C3-O4-C5 -65°; C3-O4-C5-C6 173°; C5-C6-C7-C8 162°; C2-C3-B14-O15 61° | 0.00 |
| 2 | C1-C2-C3-O4 135°; C2-C3-O4-C5 -165°; C3-O4-C5-C6 -179°; C5-C6-C7-C8 157°; C2-C3-B14-O15 77° | 2.38 |
| 3 | C1-C2-C3-O4 130°; C2-C3-O4-C5 -173°; C3-O4-C5-C6 3°; C5-C6-C7-C8 160°; C2-C3-B14-O15 -90° | 3.16 |
| 4 | C1-C2-C3-O4 138°; C2-C3-O4-C5 -179°; C3-O4-C5-C6 6°; C5-C6-C7-C8 -157°; C2-C3-B14-O15 -77° | 4.61 |